Conformers, calculated (isolated molecules, atoms numbered as in the SMILES, hydrogens last, ±0.4 kJ/mol):

C=C[C@H](CCOC)N=O

conformer	shape	ΔE (kJ/mol)
1	C1-C2-C3-C4 -121°; C2-C3-C4-C5 174°; C3-C4-C5-O6 -63°; C4-C5-O6-C7 177°; C2-C3-N8-O9 -125°	0.0
2	C1-C2-C3-C4 -121°; C2-C3-C4-C5 66°; C3-C4-C5-O6 59°; C4-C5-O6-C7 -180°; C2-C3-N8-O9 111°	1.7
3	C1-C2-C3-C4 -124°; C2-C3-C4-C5 178°; C3-C4-C5-O6 -177°; C4-C5-O6-C7 -180°; C2-C3-N8-O9 -120°	3.2
4	C1-C2-C3-C4 -113°; C2-C3-C4-C5 66°; C3-C4-C5-O6 54°; C4-C5-O6-C7 69°; C2-C3-N8-O9 -138°	3.9
5	C1-C2-C3-C4 -128°; C2-C3-C4-C5 167°; C3-C4-C5-O6 63°; C4-C5-O6-C7 -176°; C2-C3-N8-O9 -110°	5.1

C=C[C@H](CN)N=O

conformer	shape	ΔE (kJ/mol)
1	C1-C2-C3-C4 -118°; C2-C3-C4-N5 177°; C3-C4-N5-H14 63°; C2-C3-N6-O7 -139°	0.0
2	C1-C2-C3-C4 -112°; C2-C3-C4-N5 64°; C3-C4-N5-H14 -55°; C2-C3-N6-O7 -138°	1.8
3	C1-C2-C3-C4 -125°; C2-C3-C4-N5 178°; C3-C4-N5-H14 71°; C2-C3-N6-O7 -119°	2.6
4	C1-C2-C3-C4 -115°; C2-C3-C4-N5 67°; C3-C4-N5-H14 177°; C2-C3-N6-O7 -124°	3.5
5	C1-C2-C3-C4 -125°; C2-C3-C4-N5 179°; C3-C4-N5-H14 -56°; C2-C3-N6-O7 103°	6.4

C=C[C@H](COc1ccccc1)N=O

conformer	shape	ΔE (kJ/mol)
1	C1-C2-C3-C4 -125°; C2-C3-C4-O5 178°; C3-C4-O5-C6 -180°; C4-O5-C6-C7 -180°; C2-C3-N12-O13 -114°	0.0
2	C1-C2-C3-C4 -117°; C2-C3-C4-O5 -58°; C3-C4-O5-C6 179°; C4-O5-C6-C7 0°; C2-C3-N12-O13 -3°	2.3
3	C1-C2-C3-C4 7°; C2-C3-C4-O5 175°; C3-C4-O5-C6 179°; C4-O5-C6-C7 0°; C2-C3-N12-O13 -93°	3.3
4	C1-C2-C3-C4 -123°; C2-C3-C4-O5 177°; C3-C4-O5-C6 -78°; C4-O5-C6-C7 -4°; C2-C3-N12-O13 -122°	3.3
5	C1-C2-C3-C4 -127°; C2-C3-C4-O5 176°; C3-C4-O5-C6 177°; C4-O5-C6-C7 2°; C2-C3-N12-O13 91°	3.8

C=C[C@H](C[SiH3])N=O

conformer	shape	ΔE (kJ/mol)
1	C1-C2-C3-C4 -127°; C2-C3-C4-Si5 62°; C2-C3-N6-O7 -129°	0.0
2	C1-C2-C3-C4 -131°; C2-C3-C4-Si5 63°; C2-C3-N6-O7 114°	2.8
3	C1-C2-C3-C4 6°; C2-C3-C4-Si5 74°; C2-C3-N6-O7 128°	4.8
4	C1-C2-C3-C4 -124°; C2-C3-C4-Si5 173°; C2-C3-N6-O7 -127°	4.9
5	C1-C2-C3-C4 -125°; C2-C3-C4-Si5 -73°; C2-C3-N6-O7 -122°	5.6

C=C[C@H](C[Si](C)(C)C)N=O

conformer	shape	ΔE (kJ/mol)
1	C1-C2-C3-C4 -129°; C2-C3-C4-Si5 64°; C3-C4-Si5-C6 44°; C2-C3-N9-O10 -129°	0.0
2	C1-C2-C3-C4 -134°; C2-C3-C4-Si5 67°; C3-C4-Si5-C6 -77°; C2-C3-N9-O10 115°	4.0
3	C1-C2-C3-C4 -123°; C2-C3-C4-Si5 178°; C3-C4-Si5-C6 77°; C2-C3-N9-O10 -124°	4.2
4	C1-C2-C3-C4 3°; C2-C3-C4-Si5 177°; C3-C4-Si5-C6 -169°; C2-C3-N9-O10 -98°	7.2
5	C1-C2-C3-C4 13°; C2-C3-C4-Si5 81°; C3-C4-Si5-C6 172°; C2-C3-N9-O10 -104°	7.5

C=C[C@H](Cc1ccc(C(F)(F)F)cc1)N=O

conformer	shape	ΔE (kJ/mol)
1	C1-C2-C3-C4 -117°; C2-C3-C4-C5 68°; C3-C4-C5-C6 -95°; C7-C8-C9-F10 -30°; C2-C3-N15-O16 -130°	0.0
2	C1-C2-C3-C4 -124°; C2-C3-C4-C5 176°; C3-C4-C5-C6 92°; C7-C8-C9-F10 92°; C2-C3-N15-O16 -123°	0.4
3	C1-C2-C3-C4 -115°; C2-C3-C4-C5 70°; C3-C4-C5-C6 -95°; C7-C8-C9-F10 112°; C2-C3-N15-O16 9°	2.5
4	C1-C2-C3-C4 -121°; C2-C3-C4-C5 70°; C3-C4-C5-C6 -96°; C7-C8-C9-F10 -33°; C2-C3-N15-O16 106°	2.6
5	C1-C2-C3-C4 -121°; C2-C3-C4-C5 -48°; C3-C4-C5-C6 -84°; C7-C8-C9-F10 -153°; C2-C3-N15-O16 -118°	4.1